Enthalpies of isomers of C10H18O, computed (isolated molecules, 298.15 K, from a machine-learned potential, ±2 kJ/mol)

isomer: enthalpy above the lowest of these (kJ/mol)
- C=C[C@@H]1C[C@H](CC)C[C@H]1OC: 105.8
- CC(C)[C@@H]1CCC[C@H](C=O)C1: 0.0